Calculated bond strengths (gas phase, 298.15 K, ±0.02 eV)

CS(=O)(=O)C(N)CC1CO1:

| bond | radicals formed | bond dissociation enthalpy (eV) |
| --- | --- | --- |
| C-S | C[S](=O)=O + N[CH]CC1CO1 | 2.853 |
| C-S | [CH3] + NC(CC1CO1)[S](=O)=O | 2.961 |
| C-C | CS(=O)(=O)[CH]N + [CH2]C1CO1 | 3.445 |
| C-H | CS(=O)(=O)[C](N)CC1CO1 + [H] | 3.779 |
| C-N | CS(=O)(=O)[CH]CC1CO1 + [NH2] | 3.873 |
| C-C | [CH2]C(N)S(C)(=O)=O + [CH]1CO1 | 4.178 |
| C-H | CS(=O)(=O)C(N)[CH]C1CO1 + [H] | 4.182 |
| N-H | CS(=O)(=O)C([NH])CC1CO1 + [H] | 4.484 |
| C-H | CS(=O)(=O)C(N)C[C]1CO1 + [H] | 4.487 |
| C-H | CS(=O)(=O)C(N)CC1[CH]O1 + [H] | 4.511 |
| C-H | [CH2]S(=O)(=O)C(N)CC1CO1 + [H] | 4.519 |

CCCCCC(C)C:

| bond | radicals formed | bond dissociation enthalpy (eV) |
| --- | --- | --- |
| C-C | [CH2]CCCC + C[CH]C | 3.776 |
| C-C | C[CH]CCCCC + [CH3] | 3.813 |
| C-C | [CH2]C + [CH2]CCC(C)C | 3.835 |
| C-C | [CH2]CCC + [CH2]C(C)C | 3.839 |
| C-C | [CH2]CC + [CH2]CC(C)C | 3.843 |
| C-C | [CH3] + [CH2]CCCC(C)C | 3.874 |
| C-H | CCCCC[C](C)C + [H] | 4.194 |
| C-H | C[CH]CCCC(C)C + [H] | 4.279 |
| C-H | CCC[CH]CC(C)C + [H] | 4.282 |
| C-H | CC[CH]CCC(C)C + [H] | 4.289 |
| C-H | CCCC[CH]C(C)C + [H] | 4.311 |
| C-H | [CH2]CCCCC(C)C + [H] | 4.395 |
| C-H | [CH2]C(C)CCCCC + [H] | 4.410 |